Computed bonds broken and formed (gas phase, 298.15 K, bond dissociation enthalpies in kJ/mol, ±2 kJ/mol):

COc1ccc(-c2ccnc([N+](=O)[O-])n2)cc1 + chloromethane (CCl) -> nitromethane (C[N+](=O)[O-]) + COc1ccc(-c2ccnc(Cl)n2)cc1; broken N-C in COc1ccc(-c2ccnc([N+](=O)[O-])n2)cc1 271, C-Cl in chloromethane (CCl) 350; formed N-C in nitromethane (C[N+](=O)[O-]) 253, C-Cl in COc1ccc(-c2ccnc(Cl)n2)cc1 391; ΔH 621 - 644 = -23 kJ/mol

CC#Cc1ccc(C2CC2)cc1 + hydrogen chloride (Cl) -> CC#Cc1ccc(C2CC2)c(Cl)c1 + hydrogen ([H][H]); broken C-H in CC#Cc1ccc(C2CC2)cc1 469, Cl-H in hydrogen chloride (Cl) 431; formed C-Cl in CC#Cc1ccc(C2CC2)c(Cl)c1 401, H-H in hydrogen ([H][H]) 435; ΔH 900 - 836 = 64 kJ/mol

NC(Cc1ccccc1)C(=O)NCO + chlorine (ClCl) -> hydrogen chloride (Cl) + NC(C(=O)NCO)C(Cl)c1ccccc1; broken H-C in NC(Cc1ccccc1)C(=O)NCO 376, Cl-Cl in chlorine (ClCl) 242; formed H-Cl in hydrogen chloride (Cl) 431, C-Cl in NC(C(=O)NCO)C(Cl)c1ccccc1 306; ΔH 618 - 737 = -119 kJ/mol

CCCC#CCC=O + ammonia (N) -> NCC#CCC=O + ethane (CC); broken C-C in CCCC#CCC=O 327, N-H in ammonia (N) 449; formed C-N in NCC#CCC=O 309, C-H in ethane (CC) 423; ΔH 776 - 732 = 44 kJ/mol